# Computed bond lengths and angles (isolated molecules, atoms numbered as in the SMILES, hydrogens last)

## Cc1ccc(O)c(S(=O)(=O)N[C@@H]2CO[C@@](O)(F)[C@H]2Br)c1

bond: length (Å)
- C1-C2: 1.502
- C2:C3: 1.400
- C3:C4: 1.383
- C4:C5: 1.395
- C5-O6: 1.350
- C5:C7: 1.400
- C7-S8: 1.749
- S8=O9: 1.434
- S8=O10: 1.424
- S8-N11: 1.644
- N11-C12: 1.458
- C12-C13: 1.536
- C13-O14: 1.444
- O14-C15: 1.378
- C15-O16: 1.354
- C15-F17: 1.382
- C15-C18: 1.518
- C18-Br19: 1.918
- C7:C20: 1.400
- C20:C2: 1.385
- C18-C12: 1.516

angle: value (degrees)
- C1-C2-C3: 120.9
- C1-C2-C20: 121.5
- C3-C2-C20: 117.7
- C2-C3-C4: 121.9
- C3-C4-C5: 120.4
- C4-C5-O6: 117.7
- C4-C5-C7: 118.2
- O6-C5-C7: 124.1
- C5-C7-S8: 120.2
- C5-C7-C20: 120.8
- S8-C7-C20: 118.8
- C7-S8-O9: 107.9
- C7-S8-O10: 109.0
- C7-S8-N11: 106.0

## Cc1ccc(O[C@@H](C)Cl)c(C(=O)O[C@@]2([C@H](C)/C=N/O)CCCN2)c1

bond: length (Å)
- C1-C2: 1.503
- C2:C3: 1.395
- C3:C4: 1.385
- C4:C5: 1.390
- C5-O6: 1.376
- O6-C7: 1.387
- C7-C8: 1.499
- C7-Cl9: 1.837
- C5:C10: 1.399
- C10-C11: 1.491
- C11=O12: 1.212
- C11-O13: 1.337
- O13-C14: 1.492
- C14-C15: 1.539
- C15-C16: 1.527
- C15-C17: 1.497
- C17=N18: 1.273
- N18-O19: 1.394
- C14-C20: 1.535
- C20-C21: 1.542
- C21-C22: 1.527
- C22-N23: 1.460
- C10:C24: 1.400
- C24:C2: 1.388
- N23-C14: 1.421

angle: value (degrees)
- C1-C2-C3: 120.9
- C1-C2-C24: 121.1
- C3-C2-C24: 118.0
- C2-C3-C4: 120.8
- C3-C4-C5: 120.6
- C4-C5-O6: 116.0
- C4-C5-C10: 119.9
- O6-C5-C10: 124.1
- C5-O6-C7: 117.1
- O6-C7-C8: 108.5
- O6-C7-Cl9: 109.9
- C8-C7-Cl9: 109.5
- C5-C10-C11: 122.6
- C5-C10-C24: 118.3